Conformers, calculated (isolated molecules, atoms numbered as in the SMILES, hydrogens last, from a machine-learned potential, ±0.004 eV)

**CP(C)/C=C/C=C\C=C/C1CC1**

{"conformer": "1", "shape": "C1-P2-C4-C5 127°; C4-C5-C6-C7 179°; C6-C7-C8-C9 -178°; C8-C9-C10-C11 -147°", "relative_energy_ev": 0.000}
{"conformer": "2", "shape": "C1-P2-C4-C5 129°; C4-C5-C6-C7 174°; C6-C7-C8-C9 -51°; C8-C9-C10-C11 -155°", "relative_energy_ev": 0.075}
{"conformer": "3", "shape": "C1-P2-C4-C5 -137°; C4-C5-C6-C7 172°; C6-C7-C8-C9 -50°; C8-C9-C10-C11 -155°", "relative_energy_ev": 0.076}
{"conformer": "4", "shape": "C1-P2-C4-C5 130°; C4-C5-C6-C7 179°; C6-C7-C8-C9 -178°; C8-C9-C10-C11 35°", "relative_energy_ev": 0.142}
{"conformer": "5", "shape": "C1-P2-C4-C5 132°; C4-C5-C6-C7 -40°; C6-C7-C8-C9 173°; C8-C9-C10-C11 -52°", "relative_energy_ev": 0.211}

**CP(C)/C=C/C=C/C=C\C=O**

{"conformer": "1", "shape": "C1-P2-C4-C5 -130°; C4-C5-C6-C7 180°; C6-C7-C8-C9 180°; C8-C9-C10-O11 180°", "relative_energy_ev": 0.000}
{"conformer": "2", "shape": "C1-P2-C4-C5 -51°; C4-C5-C6-C7 -180°; C6-C7-C8-C9 180°; C8-C9-C10-O11 180°", "relative_energy_ev": 0.123}
{"conformer": "3", "shape": "C1-P2-C4-C5 124°; C4-C5-C6-C7 24°; C6-C7-C8-C9 179°; C8-C9-C10-O11 -180°", "relative_energy_ev": 0.128}
{"conformer": "4", "shape": "C1-P2-C4-C5 129°; C4-C5-C6-C7 20°; C6-C7-C8-C9 179°; C8-C9-C10-O11 -1°", "relative_energy_ev": 0.132}
{"conformer": "5", "shape": "C1-P2-C4-C5 129°; C4-C5-C6-C7 -180°; C6-C7-C8-C9 41°; C8-C9-C10-O11 -171°", "relative_energy_ev": 0.136}

**CP(C)/C=C/C=C\C=C\C=O**

{"conformer": "1", "shape": "C1-P2-C4-C5 -129°; C4-C5-C6-C7 180°; C6-C7-C8-C9 180°; C8-C9-C10-O11 -180°", "relative_energy_ev": 0.000}
{"conformer": "2", "shape": "C1-P2-C4-C5 -133°; C4-C5-C6-C7 42°; C6-C7-C8-C9 -173°; C8-C9-C10-O11 -179°", "relative_energy_ev": 0.124}
{"conformer": "3", "shape": "C1-P2-C4-C5 52°; C4-C5-C6-C7 180°; C6-C7-C8-C9 -180°; C8-C9-C10-O11 -180°", "relative_energy_ev": 0.127}
{"conformer": "4", "shape": "C1-P2-C4-C5 -72°; C4-C5-C6-C7 -178°; C6-C7-C8-C9 -180°; C8-C9-C10-O11 1°", "relative_energy_ev": 0.128}
{"conformer": "5", "shape": "C1-P2-C4-C5 51°; C4-C5-C6-C7 180°; C6-C7-C8-C9 -180°; C8-C9-C10-O11 0°", "relative_energy_ev": 0.190}

**CP(C)/C=C/C=C/C=C/CC(=O)O**

{"conformer": "1", "shape": "C1-P2-C4-C5 -129°; C4-C5-C6-C7 180°; C6-C7-C8-C9 -180°; C8-C9-C10-C11 -129°; C9-C10-C11-O12 -11°", "relative_energy_ev": 0.000}
{"conformer": "2", "shape": "C1-P2-C4-C5 -129°; C4-C5-C6-C7 -179°; C6-C7-C8-C9 -179°; C8-C9-C10-C11 130°; C9-C10-C11-O12 13°", "relative_energy_ev": 0.000}
{"conformer": "3", "shape": "C1-P2-C4-C5 130°; C4-C5-C6-C7 -180°; C6-C7-C8-C9 -180°; C8-C9-C10-C11 -6°; C9-C10-C11-O12 -31°", "relative_energy_ev": 0.070}
{"conformer": "4", "shape": "C1-P2-C4-C5 52°; C4-C5-C6-C7 -179°; C6-C7-C8-C9 -179°; C8-C9-C10-C11 -127°; C9-C10-C11-O12 -12°", "relative_energy_ev": 0.122}